Computed enthalpies of isomers of C10H14O3 (gas phase, 298.15 K, machine-learned potential, ±0.2 kcal/mol):

isomer                             enthalpy above the lowest of these (kcal/mol)
CC(=O)C[C@@H]1COC(=O)[C@@H]1C1CC1  0.2
CC(=O)C[C@@H]1COC(=O)[C@H]1C1CC1   0.0